**Computed bonds broken and formed (isolated molecules, 298.15 K, bond dissociation enthalpies in kJ/mol, machine-learned potential, ±2 kJ/mol)**

C=CCC(N)CCN + O (water) -> C=CCO (allyl alcohol) + NCCCN
Broken: C-C in C=CCC(N)CCN 287.5, O-H in O (water) 496.4
Formed: C-O in C=CCO (allyl alcohol) 331.2, C-H in NCCCN 386.1
ΔH = 783.9 - 717.3 = 66.6 kJ/mol